## Conformers (calculated, gas phase, atoms numbered as in the SMILES, hydrogens last, ±0.4 kJ/mol)

### NCCNC(=O)OCF

| conformer | shape | ΔE (kJ/mol) |
| --- | --- | --- |
| 1 | H10-N1-C2-C3 75°; N1-C2-C3-N4 56°; C2-C3-N4-C5 145°; C3-N4-C5-O6 -1°; N4-C5-O7-C8 172° | 0.00 |
| 2 | H10-N1-C2-C3 -51°; N1-C2-C3-N4 -59°; C2-C3-N4-C5 96°; C3-N4-C5-O6 2°; N4-C5-O7-C8 171° | 4.52 |
| 3 | H10-N1-C2-C3 -174°; N1-C2-C3-N4 -53°; C2-C3-N4-C5 88°; C3-N4-C5-O6 13°; N4-C5-O7-C8 -174° | 6.27 |
| 4 | H10-N1-C2-C3 58°; N1-C2-C3-N4 60°; C2-C3-N4-C5 78°; C3-N4-C5-O6 0°; N4-C5-O7-C8 172° | 6.75 |
| 5 | H10-N1-C2-C3 171°; N1-C2-C3-N4 177°; C2-C3-N4-C5 -82°; C3-N4-C5-O6 -2°; N4-C5-O7-C8 173° | 6.90 |

### COc1cccc(C(=O)CN)c1

| conformer | shape | ΔE (kJ/mol) |
| --- | --- | --- |
| 1 | C1-O2-C3-C4 -179°; C6-C7-C8-O9 179°; C7-C8-C10-N11 -180°; C8-C10-N11-H21 -56° | 0.00 |
| 2 | C1-O2-C3-C4 179°; C6-C7-C8-O9 176°; C7-C8-C10-N11 -171°; C8-C10-N11-H21 -23° | 3.28 |
| 3 | C1-O2-C3-C4 0°; C6-C7-C8-O9 0°; C7-C8-C10-N11 -180°; C8-C10-N11-H21 57° | 3.46 |
| 4 | C1-O2-C3-C4 180°; C6-C7-C8-O9 1°; C7-C8-C10-N11 180°; C8-C10-N11-H21 -58° | 3.85 |
| 5 | C1-O2-C3-C4 -1°; C6-C7-C8-O9 180°; C7-C8-C10-N11 180°; C8-C10-N11-H21 -57° | 4.04 |

### O=C(N[C@@H]1CC[C@H]2CCNCCC[C@@H]21)c1cnc2ccccc2c1

| conformer | shape | ΔE (kJ/mol) |
| --- | --- | --- |
| 1 | O1-C2-N3-C4 3°; C2-N3-C4-C5 -164°; O1-C2-C15-C16 26° | 0.00 |
| 2 | O1-C2-N3-C4 -2°; C2-N3-C4-C5 -98°; O1-C2-C15-C16 166° | 0.79 |
| 3 | O1-C2-N3-C4 -2°; C2-N3-C4-C5 -81°; O1-C2-C15-C16 -25° | 2.72 |
| 4 | O1-C2-N3-C4 5°; C2-N3-C4-C5 -144°; O1-C2-C15-C16 -22° | 2.80 |
| 5 | O1-C2-N3-C4 3°; C2-N3-C4-C5 -146°; O1-C2-C15-C16 -156° | 6.24 |

### O=C(N[C@@H]1CC[C@H]2CCNCCC[C@H]21)c1cnc2ccccc2c1

| conformer | shape | ΔE (kJ/mol) |
| --- | --- | --- |
| 1 | O1-C2-N3-C4 -2°; C2-N3-C4-C5 -115°; O1-C2-C15-C16 -165° | 0.00 |
| 2 | O1-C2-N3-C4 1°; C2-N3-C4-C5 -116°; O1-C2-C15-C16 -25° | 3.28 |
| 3 | O1-C2-N3-C4 -1°; C2-N3-C4-C5 -130°; O1-C2-C15-C16 24° | 3.57 |
| 4 | O1-C2-N3-C4 0°; C2-N3-C4-C5 61°; O1-C2-C15-C16 158° | 5.60 |
| 5 | O1-C2-N3-C4 2°; C2-N3-C4-C5 -138°; O1-C2-C15-C16 25° | 10.24 |

### C[C@@H]1CCS[C@@H](C#N)C[C@H]1NN

| conformer | shape | ΔE (kJ/mol) |
| --- | --- | --- |
| 1 | C9-C10-N11-N12 -67°; C10-N11-N12-H26 156° | 0.00 |
| 2 | C9-C10-N11-N12 -63°; C10-N11-N12-H26 141° | 0.19 |
| 3 | C9-C10-N11-N12 -72°; C10-N11-N12-H26 -29° | 3.56 |
| 4 | C9-C10-N11-N12 56°; C10-N11-N12-H26 -32° | 8.70 |
| 5 | C9-C10-N11-N12 73°; C10-N11-N12-H26 90° | 12.03 |

### C[C@@H]1CCS[C@H](C#N)C[C@@H]1NN

| conformer | shape | ΔE (kJ/mol) |
| --- | --- | --- |
| 1 | C9-C10-N11-N12 66°; C10-N11-N12-H26 -94° | 0.00 |
| 2 | C9-C10-N11-N12 69°; C10-N11-N12-H26 82° | 2.94 |
| 3 | C9-C10-N11-N12 63°; C10-N11-N12-H26 86° | 6.45 |
| 4 | C9-C10-N11-N12 168°; C10-N11-N12-H26 87° | 8.79 |
| 5 | C9-C10-N11-N12 -71°; C10-N11-N12-H26 150° | 13.50 |